# Conformers of O=C1OC[C@@H](OC(F)(F)F)[C@@H]1c1ccc(Cl)cc1 (calculated, gas phase, atoms numbered as in the SMILES, hydrogens last, machine-learned potential, ±0.4 kJ/mol)

conformer: shape, relative energy (kJ/mol)
1: C4-C5-O6-C7 -85°; C5-O6-C7-F8 -62°; C5-C11-C12-C13 -87°, 0.00
2: C4-C5-O6-C7 -151°; C5-O6-C7-F8 -176°; C5-C11-C12-C13 88°, 0.54
3: C4-C5-O6-C7 -97°; C5-O6-C7-F8 57°; C5-C11-C12-C13 84°, 1.65
4: C4-C5-O6-C7 -84°; C5-O6-C7-F8 177°; C5-C11-C12-C13 8°, 2.41